Conformers (calculated, gas phase, atoms numbered as in the SMILES, hydrogens last, from a machine-learned potential, ±0.1 kcal/mol):

NC(=O)[C@H]1C[C@H]1/C=C\c1ccccc1:

{"conformer": "1", "shape": "H15-N1-C2-O3 -7°; N1-C2-C4-C5 163°; C5-C6-C7-C8 -162°; C7-C8-C9-C10 -41°", "energy_above_the_lowest_kcal_per_mol": 0.00}
{"conformer": "2", "shape": "H15-N1-C2-O3 -14°; N1-C2-C4-C5 165°; C5-C6-C7-C8 130°; C7-C8-C9-C10 -140°", "energy_above_the_lowest_kcal_per_mol": 0.47}
{"conformer": "3", "shape": "H15-N1-C2-O3 172°; N1-C2-C4-C5 165°; C5-C6-C7-C8 -51°; C7-C8-C9-C10 144°", "energy_above_the_lowest_kcal_per_mol": 2.66}
{"conformer": "4", "shape": "H15-N1-C2-O3 -8°; N1-C2-C4-C5 10°; C5-C6-C7-C8 -175°; C7-C8-C9-C10 -44°", "energy_above_the_lowest_kcal_per_mol": 2.68}

NC(=O)[C@H]1C[C@@H]1/C=C/c1ccccc1:

{"conformer": "1", "shape": "H15-N1-C2-O3 -8°; N1-C2-C4-C5 151°; C5-C6-C7-C8 151°; C7-C8-C9-C10 -168°", "energy_above_the_lowest_kcal_per_mol": 0.00}
{"conformer": "2", "shape": "H15-N1-C2-O3 -2°; N1-C2-C4-C5 149°; C5-C6-C7-C8 21°; C7-C8-C9-C10 -166°", "energy_above_the_lowest_kcal_per_mol": 0.94}
{"conformer": "3", "shape": "H15-N1-C2-O3 2°; N1-C2-C4-C5 147°; C5-C6-C7-C8 20°; C7-C8-C9-C10 4°", "energy_above_the_lowest_kcal_per_mol": 0.95}
{"conformer": "4", "shape": "H15-N1-C2-O3 4°; N1-C2-C4-C5 148°; C5-C6-C7-C8 17°; C7-C8-C9-C10 176°", "energy_above_the_lowest_kcal_per_mol": 0.99}
{"conformer": "5", "shape": "H15-N1-C2-O3 5°; N1-C2-C4-C5 148°; C5-C6-C7-C8 -93°; C7-C8-C9-C10 165°", "energy_above_the_lowest_kcal_per_mol": 1.48}

NC(=O)[C@H]1C[C@@H]1/C=C\c1ccccc1:

{"conformer": "1", "shape": "H15-N1-C2-O3 -11°; N1-C2-C4-C5 149°; C5-C6-C7-C8 -119°; C7-C8-C9-C10 -37°", "energy_above_the_lowest_kcal_per_mol": 0.00}
{"conformer": "2", "shape": "H15-N1-C2-O3 -10°; N1-C2-C4-C5 150°; C5-C6-C7-C8 -116°; C7-C8-C9-C10 141°", "energy_above_the_lowest_kcal_per_mol": 0.03}
{"conformer": "3", "shape": "H15-N1-C2-O3 -176°; N1-C2-C4-C5 151°; C5-C6-C7-C8 161°; C7-C8-C9-C10 38°", "energy_above_the_lowest_kcal_per_mol": 0.20}
{"conformer": "4", "shape": "H15-N1-C2-O3 4°; N1-C2-C4-C5 147°; C5-C6-C7-C8 47°; C7-C8-C9-C10 -149°", "energy_above_the_lowest_kcal_per_mol": 1.56}